## Enthalpies of isomers of C11H11F3O2 (calculated, gas phase, 298.15 K, ±0.03 eV)

isomer: ΔH relative to the lowest isomer listed (eV)
O=C(CC(F)(F)F)OCCc1ccccc1: 0.000
O=C(CCc1ccccc1)OCC(F)(F)F: 0.019
COc1ccc(CO/C=C/C(F)(F)F)cc1: 1.689
COc1ccc(CC(=O)CC(F)(F)F)cc1: 0.736
Cc1ccc([C@H](O)/C=C/OC(F)(F)F)cc1: 1.016
O=C(CCc1ccccc1)COC(F)(F)F: 0.512